Conformers (calculated, isolated molecules, atoms numbered as in the SMILES, hydrogens last, ±0.1 kcal/mol):

C=CC[C@@H](C[S@@](C)=O)N=O:

conformer: shape, energy above the lowest (kcal/mol)
- 1: C1-C2-C3-C4 9°; C2-C3-C4-C5 70°; C3-C4-C5-S6 -147°; C4-C5-S6-C7 -61°; C3-C4-N9-O10 93°, 0.00
- 2: C1-C2-C3-C4 -111°; C2-C3-C4-C5 -56°; C3-C4-C5-S6 -139°; C4-C5-S6-C7 -65°; C3-C4-N9-O10 -122°, 0.16
- 3: C1-C2-C3-C4 116°; C2-C3-C4-C5 -53°; C3-C4-C5-S6 -62°; C4-C5-S6-C7 -171°; C3-C4-N9-O10 120°, 0.36
- 4: C1-C2-C3-C4 -118°; C2-C3-C4-C5 178°; C3-C4-C5-S6 -68°; C4-C5-S6-C7 -172°; C3-C4-N9-O10 123°, 0.85

C=CC[C@@H](C[S@](C)=O)N=O:

- 1: C1-C2-C3-C4 -120°; C2-C3-C4-C5 66°; C3-C4-C5-S6 -167°; C4-C5-S6-C7 177°; C3-C4-N9-O10 91°, 0.00
- 2: C1-C2-C3-C4 110°; C2-C3-C4-C5 -57°; C3-C4-C5-S6 -78°; C4-C5-S6-C7 176°; C3-C4-N9-O10 104°, 0.38
- 3: C1-C2-C3-C4 -116°; C2-C3-C4-C5 169°; C3-C4-C5-S6 -82°; C4-C5-S6-C7 177°; C3-C4-N9-O10 -125°, 0.40
- 4: C1-C2-C3-C4 116°; C2-C3-C4-C5 172°; C3-C4-C5-S6 -84°; C4-C5-S6-C7 176°; C3-C4-N9-O10 104°, 0.56
- 5: C1-C2-C3-C4 -7°; C2-C3-C4-C5 174°; C3-C4-C5-S6 -167°; C4-C5-S6-C7 179°; C3-C4-N9-O10 126°, 1.38